**Conformers of CO[C@@H]1C[C@H](N)[C@H](OC)C1 (calculated, isolated molecules, atoms numbered as in the SMILES, hydrogens last, ±0.1 kcal/mol)**

conformer: shape, energy above the lowest (kcal/mol)
1: C1-O2-C3-C4 -173°; C4-C5-N6-H18 -154°; C5-C7-O8-C9 73°, 0.00
2: C1-O2-C3-C4 -78°; C4-C5-N6-H18 -42°; C5-C7-O8-C9 72°; hydrogen bond N6-H···O2 2.30 Å, 0.01
3: C1-O2-C3-C4 -172°; C4-C5-N6-H18 -159°; C5-C7-O8-C9 174°, 0.32
4: C1-O2-C3-C4 -67°; C4-C5-N6-H18 -71°; C5-C7-O8-C9 170°, 0.45